Proton affinities of NCC(=O)Nc1cccc(S)c1, computed (isolated molecules, 298.15 K, ±2 kJ/mol)

ion formed	atom	proton affinity (kJ/mol)
[NH3+]CC(=O)Nc1cccc(S)c1	N	911.5
NCC(=[OH+])Nc1cccc(S)c1	O	909.9
NCC(=O)Nc1cccc([SH2+])c1	S	819.0